## Calculated conformers (gas phase, atoms numbered as in the SMILES, hydrogens last, machine-learned potential, ±0.004 eV)

### NC1(CCO)CCC1

| conformer | shape | energy above the lowest (eV) |
| --- | --- | --- |
| 1 | H9-N1-C2-C3 -70°; N1-C2-C3-C4 -62°; C2-C3-C4-O5 70°; C3-C4-O5-H15 -47°; hydrogen bond O5-H···N1 2.00 Å | 0.000 |
| 2 | H9-N1-C2-C3 -58°; N1-C2-C3-C4 66°; C2-C3-C4-O5 -65°; C3-C4-O5-H15 -54°; hydrogen bond N1-H···O5 2.19 Å | 0.073 |
| 3 | H9-N1-C2-C3 180°; N1-C2-C3-C4 40°; C2-C3-C4-O5 46°; C3-C4-O5-H15 -69°; hydrogen bond O5-H···N1 2.29 Å | 0.099 |
| 4 | H9-N1-C2-C3 175°; N1-C2-C3-C4 56°; C2-C3-C4-O5 179°; C3-C4-O5-H15 -62° | 0.127 |
| 5 | H9-N1-C2-C3 -66°; N1-C2-C3-C4 -72°; C2-C3-C4-O5 65°; C3-C4-O5-H15 180°; hydrogen bond N1-H···O5 2.20 Å | 0.128 |

### N[C@@]1(CCc2ccc3ccccc3c2)c2ncoc2S[C@@H]1S

| conformer | shape | energy above the lowest (eV) |
| --- | --- | --- |
| 1 | H23-N1-C2-C3 -164°; N1-C2-C3-C4 -179°; C2-C3-C4-C5 -77°; C3-C4-C5-C6 -59°; S20-C21-S22-H38 158° | 0.000 |
| 2 | H23-N1-C2-C3 -39°; N1-C2-C3-C4 77°; C2-C3-C4-C5 -69°; C3-C4-C5-C6 108°; S20-C21-S22-H38 -56° | 0.019 |
| 3 | H23-N1-C2-C3 38°; N1-C2-C3-C4 66°; C2-C3-C4-C5 -178°; C3-C4-C5-C6 79°; S20-C21-S22-H38 -61° | 0.022 |
| 4 | H23-N1-C2-C3 -74°; N1-C2-C3-C4 73°; C2-C3-C4-C5 -66°; C3-C4-C5-C6 -66°; S20-C21-S22-H38 89° | 0.029 |
| 5 | H23-N1-C2-C3 -165°; N1-C2-C3-C4 -179°; C2-C3-C4-C5 -76°; C3-C4-C5-C6 124°; S20-C21-S22-H38 160° | 0.035 |